# Calculated reaction thermochemistry (isolated molecules, 298.15 K, ±0.7 kcal/mol)

{"reaction": "CSCc1cccc(Cl)c1 + Cl = CSCc1ccccc1 + ClCl", "type": "reverse of the chlorination of the aromatic ring", "reaction_enthalpy_kcal_per_mol": 29.5, "delta_g_kcal_per_mol": 28.9}
{"reaction": "CSCc1ccc([N+](=O)[O-])cc1 + O = CSCc1ccccc1 + O[N+](=O)[O-]", "type": "reverse of the nitration of the aromatic ring with nitric acid", "reaction_enthalpy_kcal_per_mol": 30.7, "delta_g_kcal_per_mol": 29.3}
{"reaction": "CSC(Cl)c1ccccc1 + Cl = CSCc1ccccc1 + ClCl", "type": "reverse of the chlorination of a saturated carbon", "reaction_enthalpy_kcal_per_mol": 28.2, "delta_g_kcal_per_mol": 27.6}
{"reaction": "CSCc1cccc([N+](=O)[O-])c1 + O = CSCc1ccccc1 + O[N+](=O)[O-]", "type": "reverse of the nitration of the aromatic ring with nitric acid", "reaction_enthalpy_kcal_per_mol": 30.7, "delta_g_kcal_per_mol": 29.1}
{"reaction": "C[Si](C)(C)C([SiH3])c1ccccc1[N+](=O)[O-] + O = C[Si](C)(C)C([SiH3])c1ccccc1 + O[N+](=O)[O-]", "type": "reverse of the nitration of the aromatic ring with nitric acid", "reaction_enthalpy_kcal_per_mol": 28.5, "delta_g_kcal_per_mol": 26.6}
{"reaction": "C[Si](C)(C)C[SiH3] + Cc1ccccc1 = C[Si](C)(C)C([SiH3])c1ccccc1 + C", "type": "reverse of the exchange of groups with methane", "reaction_enthalpy_kcal_per_mol": -2.3, "delta_g_kcal_per_mol": 1.3}
{"reaction": "C[Si](C)(C)C([SiH3])c1ccc(Cl)cc1 + Cl = C[Si](C)(C)C([SiH3])c1ccccc1 + ClCl", "type": "reverse of the chlorination of the aromatic ring", "reaction_enthalpy_kcal_per_mol": 29.5, "delta_g_kcal_per_mol": 28.8}
{"reaction": "C[Si](C)(C)C([SiH3])(Cl)c1ccccc1 + Cl = C[Si](C)(C)C([SiH3])c1ccccc1 + ClCl", "type": "reverse of the chlorination of a saturated carbon", "reaction_enthalpy_kcal_per_mol": 26.4, "delta_g_kcal_per_mol": 25.3}